Relaxed molecules: calculated positions (Å); atoms in the order of the SMILES, hydrogens last

CC(=O)COCOCN

20
CC(=O)COCOCN
C 1.946 -1.925 0.289
C 0.541 -1.404 0.146
O -0.205 -1.276 1.088
C 0.132 -1.076 -1.281
O -1.067 -0.363 -1.406
C -0.869 1.031 -1.384
O -0.322 1.489 -0.194
C -1.295 1.528 0.876
N -0.675 1.651 2.144
H 2.175 -2.658 -0.484
H 2.079 -2.364 1.273
H 2.644 -1.094 0.168
H 0.005 -2.030 -1.800
H 0.961 -0.548 -1.766
H -1.856 1.458 -1.571
H -0.171 1.319 -2.174
H -1.943 2.388 0.692
H -1.874 0.608 0.849
H -0.145 0.818 2.356
H -0.061 2.451 2.178

CC(=O)C(=O)CCC(=O)CCl

20
CC(=O)C(=O)CCC(=O)CCl
C 1.278 2.291 -2.273
C 0.498 2.230 -0.996
O 0.260 3.185 -0.292
C -0.036 0.851 -0.583
O 0.087 -0.088 -1.337
C -0.708 0.759 0.759
C -1.107 -0.668 1.072
C 0.106 -1.556 1.215
O 1.210 -1.116 1.443
C -0.065 -3.048 1.019
Cl -1.570 -3.670 1.739
H 2.145 1.634 -2.202
H 0.670 1.915 -3.094
H 1.587 3.313 -2.459
H -1.571 1.427 0.754
H -0.023 1.158 1.506
H -1.664 -0.715 2.010
H -1.759 -1.083 0.305
H 0.774 -3.569 1.466
H -0.109 -3.251 -0.050